Conformers (computed, gas phase, atoms numbered as in the SMILES, hydrogens last, from a machine-learned potential, ±0.4 kJ/mol)

O=C(O)c1ccc(Cl)cn1

conformer: shape | ΔE (kJ/mol)
1: O1-C2-O3-H11 180°; O1-C2-C4-C5 0°; hydrogen bond O3-H···N10 2.00 Å | 0.00
2: O1-C2-O3-H11 0°; O1-C2-C4-C5 0° | 13.09
3: O1-C2-O3-H11 0°; O1-C2-C4-C5 179° | 18.66

O=C(O)c1ccc(F)cn1

1: O1-C2-O3-H11 -180°; O1-C2-C4-C5 0°; hydrogen bond O3-H···N10 2.00 Å | 0.00
2: O1-C2-O3-H11 0°; O1-C2-C4-C5 1° | 12.97
3: O1-C2-O3-H11 0°; O1-C2-C4-C5 178° | 18.59

O=C(O)c1ccc([N+](=O)[O-])cn1

1: O1-C2-O3-H13 180°; O1-C2-C4-C5 1°; C6-C7-N8-O9 180°; hydrogen bond O3-H···N12 2.01 Å | 0.00
2: O1-C2-O3-H13 0°; O1-C2-C4-C5 0°; C6-C7-N8-O9 0° | 11.71
3: O1-C2-O3-H13 0°; O1-C2-C4-C5 179°; C6-C7-N8-O9 179° | 17.50

O=C(O)c1ccc([N+](=O)[O-])nc1

1: O1-C2-O3-H13 0°; O1-C2-C4-C5 0°; C6-C7-N8-O9 179° | 0.00
2: O1-C2-O3-H13 0°; O1-C2-C4-C5 -179°; C6-C7-N8-O9 -180° | 1.12
3: O1-C2-O3-H13 -173°; O1-C2-C4-C5 19°; C6-C7-N8-O9 4° | 28.87
4: O1-C2-O3-H13 172°; O1-C2-C4-C5 155°; C6-C7-N8-O9 179° | 31.88

O=Cc1ccc(C2CC2)cn1

1: O1-C2-C3-C4 1°; C5-C6-C7-C8 -35° | 0.00
2: O1-C2-C3-C4 0°; C5-C6-C7-C8 -146° | 1.54
3: O1-C2-C3-C4 0°; C5-C6-C7-C8 -54° | 5.54
4: O1-C2-C3-C4 180°; C5-C6-C7-C8 54° | 23.64

O=Cc1ccc(CO)cn1

1: O1-C2-C3-C4 0°; C5-C6-C7-O8 -49°; C6-C7-O8-H16 -62° | 0.00
2: O1-C2-C3-C4 0°; C5-C6-C7-O8 0°; C6-C7-O8-H16 -179° | 1.53
3: O1-C2-C3-C4 0°; C5-C6-C7-O8 141°; C6-C7-O8-H16 -62° | 1.79
4: O1-C2-C3-C4 179°; C5-C6-C7-O8 -47°; C6-C7-O8-H16 -63° | 18.17
5: O1-C2-C3-C4 179°; C5-C6-C7-O8 1°; C6-C7-O8-H16 180° | 18.58